Acidities, computed (gas phase, 298.15 K, from a machine-learned potential, ±1.8 kJ/mol)

N#CC1CN1CF

ion formed: atom | deprotonation enthalpy (kJ/mol)
- N#C[C-]1CN1CF: C | 1551.4

N#CCN1CC1Br

- N#C[CH-]N1CC1Br: C | 1513.6

N#CCN1CC1C(N)=O

- N#CCN1CC1C([NH-])=O: N | 1453.8
- N#C[CH-]N1CC1C(N)=O: C | 1518.1
- N#CCN1C[C-]1C(N)=O: C | 1551.5

N#CCN1CC1[SiH3]

- N#C[CH-]N1CC1[SiH3]: C | 1539.8

NC(=O)N1CC1

- [NH-]C(=O)N1CC1: N | 1513.1

NCN1CC1

- [NH-]CN1CC1: N | 1640.2